## Bond strengths (calculated, gas phase, 298.15 K, some bonds left out, from a machine-learned potential, ±2 kJ/mol)

### Cn1ccc(OC(F)(F)F)c1S(C)(=O)=O

bond	radicals formed	bond dissociation enthalpy (kJ/mol)
C-F	Cn1ccc(O[C](F)F)c1S(C)(=O)=O + [F]	535
C-H	Cn1c[c]c(OC(F)(F)F)c1S(C)(=O)=O + [H]	509
C-H	Cn1[c]cc(OC(F)(F)F)c1S(C)(=O)=O + [H]	502
C-O	Cn1cc[c]c1S(C)(=O)=O + [O]C(F)(F)F	475
C-H	[CH2]S(=O)(=O)c1c(OC(F)(F)F)ccn1C + [H]	434
C-H	[CH2]n1ccc(OC(F)(F)F)c1S(C)(=O)=O + [H]	399
C-S	Cn1[c]c(OC(F)(F)F)cc1 + C[S](=O)=O	374
C-N	[CH3] + CS(=O)(=O)C1=C(OC(F)(F)F)C=C[N]1	346
C-O	Cn1ccc([O])c1S(C)(=O)=O + F[C](F)F	311
C-S	Cn1ccc(OC(F)(F)F)c1[S](=O)=O + [CH3]	306

### CCc1cncnc1C

bond	radicals formed	bond dissociation enthalpy (kJ/mol)
C-H	CCc1cn[c]nc1C + [H]	455
C-H	CCc1[c]ncnc1C + [H]	445
C-C	[CH2]C + Cc1[c]cncn1	432
C-H	[CH2]Cc1cncnc1C + [H]	424
C-C	CCc1[c]ncnc1 + [CH3]	415
C-H	[CH2]c1ncncc1CC + [H]	384
C-H	C[CH]c1cncnc1C + [H]	367
C-C	[CH3] + [CH2]c1cncnc1C	325

### O=C(CO)C(O)O

bond	radicals formed	bond dissociation enthalpy (kJ/mol)
O-H	[O]CC(=O)C(O)O + [H]	449
C-O	[CH2]C(=O)C(O)O + [OH]	369
C-C	O=[C]C(O)O + [CH2]O	354
C-C	O=[C]CO + O[CH]O	353
C-O	O=C([CH]O)CO + [OH]	342
C-H	O=C([CH]O)C(O)O + [H]	335
C-H	O=C(CO)[C](O)O + [H]	324

### CSc1cccc(S(=O)(=O)NCC#N)c1

bond	radicals formed	bond dissociation enthalpy (kJ/mol)
C-H	CSc1cc[c]c(S(=O)(=O)NCC#N)c1 + [H]	481
C-H	CSc1[c]ccc(S(=O)(=O)NCC#N)c1 + [H]	475
C-H	CSc1[c]c(S(=O)(=O)NCC#N)ccc1 + [H]	475
C-H	CSc1c[c]cc(S(=O)(=O)NCC#N)c1 + [H]	472
C-C	[CH2]NS(=O)(=O)c1cccc(SC)c1 + [C]#N	468
N-H	CSc1cccc(S(=O)(=O)[N]CC#N)c1 + [H]	438
C-H	[CH2]Sc1cccc(S(=O)(=O)NCC#N)c1 + [H]	397
C-S	C[S] + N#CCNS(=O)(=O)c1c[c]ccc1	366
C-S	CSc1c[c]ccc1 + N#CCN[S](=O)=O	364
C-H	CSc1cccc(S(=O)(=O)N[CH]C#N)c1 + [H]	363
C-N	CSc1cccc(S([NH])(=O)=O)c1 + [CH2]C#N	329
N-S	CSc1cccc([S](=O)=O)c1 + N#CC[NH]	309
C-S	[CH3] + N#CCNS(=O)(=O)c1cccc([S])c1	291

### N#CC1CC(N)CCC1=O

bond	radicals formed	bond dissociation enthalpy (kJ/mol)
C-C	[C]#N + NC1C[CH]C(=O)CC1	458
N-H	N#CC1CC([NH])CCC1=O + [H]	425
C-H	N#CC1[CH]C(N)CCC1=O + [H]	421
C-H	N#CC1CC(N)[CH]CC1=O + [H]	418
C-H	N#CC1CC(N)C[CH]C1=O + [H]	387
C-H	N#CC1C[C](N)CCC1=O + [H]	382
C-N	N#CC1C[CH]CCC1=O + [NH2]	364
C-H	N#C[C]1CC(N)CCC1=O + [H]	364

### CC(=O)C(O)C(=O)CCC(=O)O

bond	radicals formed	bond dissociation enthalpy (kJ/mol)
C-O	CC(=O)C(O)C(=O)CC[C]=O + [OH]	463
O-H	CC(=O)C(O)C(=O)CCC([O])=O + [H]	462
O-H	CC(=O)C([O])C(=O)CCC(=O)O + [H]	455
C-H	CC(=O)C(O)C(=O)C[CH]C(=O)O + [H]	404
C-H	[CH2]C(=O)C(O)C(=O)CCC(=O)O + [H]	402
C-C	[CH2]CC(=O)C(O)C(C)=O + O=[C]O	399
C-H	CC(=O)C(O)C(=O)[CH]CC(=O)O + [H]	396
C-O	CC(=O)[CH]C(=O)CCC(=O)O + [OH]	377
C-C	CC(=O)C(O)[C]=O + [CH2]CC(=O)O	371
C-C	[CH3] + O=[C]C(O)C(=O)CCC(=O)O	368
C-C	[CH2]C(=O)C(O)C(C)=O + [CH2]C(=O)O	344
C-H	CC(=O)[C](O)C(=O)CCC(=O)O + [H]	324
C-C	CC(=O)[CH]O + O=[C]CCC(=O)O	283
C-C	C[C]=O + O=C(O)CCC(=O)[CH]O	278